## Effects of one substituent, computed (gas phase, 298.15 K, machine-learned potential, ±0.02 eV)

### Bond dissociation enthalpy

{"substituent": "mercapto", "molecule": "OB(O)CCC(S)Br", "product": "OB(O)[CH]CC(S)Br + [H]", "bond_dissociation_enthalpy_ev": 4.120}
{"substituent": "4-chlorophenyl", "molecule": "OB(O)CCC(Br)c1ccc(Cl)cc1", "product": "OB(O)[CH]CC(Br)c1ccc(Cl)cc1 + [H]", "bond_dissociation_enthalpy_ev": 4.127}
{"substituent": "trifluoromethyl", "molecule": "OB(O)CCC(Br)C(F)(F)F", "product": "OB(O)[CH]CC(Br)C(F)(F)F + [H]", "bond_dissociation_enthalpy_ev": 4.145}
{"substituent": "acetyl", "molecule": "CC(=O)C(Br)CCB(O)O", "product": "CC(=O)C(Br)C[CH]B(O)O + [H]", "bond_dissociation_enthalpy_ev": 4.118}
{"substituent": "chloromethyl", "molecule": "OB(O)CCC(Br)CCl", "product": "OB(O)[CH]CC(Br)CCl + [H]", "bond_dissociation_enthalpy_ev": 4.109}
{"substituent": "H", "molecule": "OB(O)CCCBr", "product": "OB(O)[CH]CCBr + [H]", "bond_dissociation_enthalpy_ev": 4.135}

{"substituent": "aminomethyl", "molecule": "CC(C)(C)CNC(=O)CCN", "product": "CC(C)(C)CNC(=O)[CH]CN + [H]", "bond_dissociation_enthalpy_ev": 4.171}
{"substituent": "formyl", "molecule": "CC(C)(C)CNC(=O)CC=O", "product": "CC(C)(C)CNC(=O)[CH]C=O + [H]", "bond_dissociation_enthalpy_ev": 3.894}
{"substituent": "methoxy", "molecule": "COCC(=O)NCC(C)(C)C", "product": "CO[CH]C(=O)NCC(C)(C)C + [H]", "bond_dissociation_enthalpy_ev": 3.883}
{"substituent": "isopropyl", "molecule": "CC(C)CC(=O)NCC(C)(C)C", "product": "CC(C)[CH]C(=O)NCC(C)(C)C + [H]", "bond_dissociation_enthalpy_ev": 4.116}
{"substituent": "carboxy", "molecule": "CC(C)(C)CNC(=O)CC(=O)O", "product": "CC(C)(C)CNC(=O)[CH]C(=O)O + [H]", "bond_dissociation_enthalpy_ev": 4.028}
{"substituent": "methoxycarbonyl", "molecule": "COC(=O)CC(=O)NCC(C)(C)C", "product": "COC(=O)[CH]C(=O)NCC(C)(C)C + [H]", "bond_dissociation_enthalpy_ev": 4.019}
{"substituent": "trifluoromethyl", "molecule": "CC(C)(C)CNC(=O)CC(F)(F)F", "product": "CC(C)(C)CNC(=O)[CH]C(F)(F)F + [H]", "bond_dissociation_enthalpy_ev": 4.349}
{"substituent": "methylthio", "molecule": "CSCC(=O)NCC(C)(C)C", "product": "CS[CH]C(=O)NCC(C)(C)C + [H]", "bond_dissociation_enthalpy_ev": 3.897}
{"substituent": "benzyl", "molecule": "CC(C)(C)CNC(=O)CCc1ccccc1", "product": "CC(C)(C)CNC(=O)[CH]Cc1ccccc1 + [H]", "bond_dissociation_enthalpy_ev": 4.121}
{"substituent": "methyl", "molecule": "CCC(=O)NCC(C)(C)C", "product": "C[CH]C(=O)NCC(C)(C)C + [H]", "bond_dissociation_enthalpy_ev": 4.054}
{"substituent": "carbamoyl", "molecule": "CC(C)(C)CNC(=O)CC(N)=O", "product": "CC(C)(C)CNC(=O)[CH]C(N)=O + [H]", "bond_dissociation_enthalpy_ev": 4.038}
{"substituent": "hydroxymethyl", "molecule": "CC(C)(C)CNC(=O)CCO", "product": "CC(C)(C)CNC(=O)[CH]CO + [H]", "bond_dissociation_enthalpy_ev": 4.168}
{"substituent": "ethyl", "molecule": "CCCC(=O)NCC(C)(C)C", "product": "CC[CH]C(=O)NCC(C)(C)C + [H]", "bond_dissociation_enthalpy_ev": 4.106}
{"substituent": "amino", "molecule": "CC(C)(C)CNC(=O)CN", "product": "CC(C)(C)CNC(=O)[CH]N + [H]", "bond_dissociation_enthalpy_ev": 3.744}
{"substituent": "methylsulfonyl", "molecule": "CC(C)(C)CNC(=O)CS(C)(=O)=O", "product": "CC(C)(C)CNC(=O)[CH]S(C)(=O)=O + [H]", "bond_dissociation_enthalpy_ev": 4.335}
{"substituent": "mercapto", "molecule": "CC(C)(C)CNC(=O)CS", "product": "CC(C)(C)CNC(=O)[CH]S + [H]", "bond_dissociation_enthalpy_ev": 3.733}
{"substituent": "fluoro", "molecule": "CC(C)(C)CNC(=O)CF", "product": "CC(C)(C)CNC(=O)[CH]F + [H]", "bond_dissociation_enthalpy_ev": 4.145}
{"substituent": "vinyl", "molecule": "C=CCC(=O)NCC(C)(C)C", "product": "C=C[CH]C(=O)NCC(C)(C)C + [H]", "bond_dissociation_enthalpy_ev": 3.579}
{"substituent": "acetoxy", "molecule": "CC(=O)OCC(=O)NCC(C)(C)C", "product": "CC(=O)O[CH]C(=O)NCC(C)(C)C + [H]", "bond_dissociation_enthalpy_ev": 4.036}
{"substituent": "bromo", "molecule": "CC(C)(C)CNC(=O)CBr", "product": "CC(C)(C)CNC(=O)[CH]Br + [H]", "bond_dissociation_enthalpy_ev": 4.099}

### Proton affinity

{"substituent": "tert-butyl", "molecule": "C=C(C)c1ccnc(C(C)(C)C)n1", "product": "C=C(C)c1ccnc(C(C)(C)C)[nH+]1", "proton_affinity_ev": 9.832}
{"substituent": "H", "molecule": "C=C(C)c1ccncn1", "product": "C=C(C)c1ccnc[nH+]1", "proton_affinity_ev": 9.475}
{"substituent": "fluoromethyl", "molecule": "C=C(C)c1ccnc(CF)n1", "product": "C=C(C)c1ccnc(CF)[nH+]1", "proton_affinity_ev": 9.648}
{"substituent": "dihydroxyboryl", "molecule": "C=C(C)c1ccnc(B(O)O)n1", "product": "C=C(C)c1ccnc(B(O)O)[nH+]1", "proton_affinity_ev": 9.790}
{"substituent": "formyl", "molecule": "C=C(C)c1ccnc(C=O)n1", "product": "C=C(C)c1ccnc(C=O)[nH+]1", "proton_affinity_ev": 9.525}
{"substituent": "ethyl", "molecule": "C=C(C)c1ccnc(CC)n1", "product": "C=C(C)c1ccnc(CC)[nH+]1", "proton_affinity_ev": 9.724}
{"substituent": "methoxymethyl", "molecule": "C=C(C)c1ccnc(COC)n1", "product": "C=C(C)c1ccnc(COC)[nH+]1", "proton_affinity_ev": 10.022}